Bond dissociation enthalpies (computed, isolated molecules, 298.15 K, some bonds left out, ±0.02 eV)

CC(=O)C1CCOCN1

| bond | radicals formed | bond dissociation enthalpy (eV) |
| --- | --- | --- |
| C-C | methyl radical, [CH3] + O=[C]C1CCOCN1 | 3.712 |
| C-C | acetyl radical, C[C]=O + [CH]1CCOCN1 | 3.432 |
| C-H | [CH2]C(=O)C1CCOCN1 + hydrogen atom, [H] | 4.163 |
| C-H | CC(=O)C1[CH]COCN1 + hydrogen atom, [H] | 4.425 |
| C-H | CC(=O)C1C[CH]OCN1 + hydrogen atom, [H] | 4.160 |
| C-H | CC(=O)C1CCO[CH]N1 + hydrogen atom, [H] | 4.168 |
| N-H | CC(=O)C1CCOC[N]1 + hydrogen atom, [H] | 4.281 |

OB(O)C=CC1CC1

| bond | radicals formed | bond dissociation enthalpy (eV) |
| --- | --- | --- |
| B-O | hydroxyl radical, [OH] + O[B]C=CC1CC1 | 6.333 |
| C-B | O[B]O + [CH]=CC1CC1 | 5.030 |
| C-C | [CH]=CB(O)O + [CH]1CC1 | 4.701 |
| O-H | [O]B(O)C=CC1CC1 + hydrogen atom, [H] | 4.919 |
| C-H | OB(O)[C]=CC1CC1 + hydrogen atom, [H] | 4.518 |
| C-H | OB(O)C=[C]C1CC1 + hydrogen atom, [H] | 4.528 |
| C-H | OB(O)C=C[C]1CC1 + hydrogen atom, [H] | 4.049 |
| C-H | OB(O)C=CC1[CH]C1 + hydrogen atom, [H] | 4.685 |

CCS(=O)(=O)NCOC

| bond | radicals formed | bond dissociation enthalpy (eV) |
| --- | --- | --- |
| C-C | methyl radical, [CH3] + [CH2]S(=O)(=O)NCOC | 4.044 |
| C-S | ethyl radical, [CH2]C + COCN[S](=O)=O | 3.279 |
| N-S | CC[S](=O)=O + COC[NH] | 3.292 |
| C-N | CCS([NH])(=O)=O + [CH2]OC | 3.869 |
| C-O | [CH2]NS(=O)(=O)CC + methoxy radical, C[O] | 3.691 |
| C-O | CCS(=O)(=O)NC[O] + methyl radical, [CH3] | 3.650 |
| C-H | [CH2]CS(=O)(=O)NCOC + hydrogen atom, [H] | 4.436 |
| C-H | C[CH]S(=O)(=O)NCOC + hydrogen atom, [H] | 4.345 |
| N-H | CCS(=O)(=O)[N]COC + hydrogen atom, [H] | 4.451 |
| C-H | CCS(=O)(=O)N[CH]OC + hydrogen atom, [H] | 4.131 |
| C-H | [CH2]OCNS(=O)(=O)CC + hydrogen atom, [H] | 4.211 |

O=C(CO)CC1CC1

| bond | radicals formed | bond dissociation enthalpy (eV) |
| --- | --- | --- |
| C-C | O=[C]CC1CC1 + [CH2]O | 3.569 |
| C-O | [CH2]C(=O)CC1CC1 + hydroxyl radical, [OH] | 3.919 |
| C-C | O=[C]CO + [CH2]C1CC1 | 3.624 |
| C-C | [CH2]C(=O)CO + [CH]1CC1 | 4.014 |
| C-H | O=C([CH]O)CC1CC1 + hydrogen atom, [H] | 3.506 |
| O-H | [O]CC(=O)CC1CC1 + hydrogen atom, [H] | 4.657 |
| C-H | O=C([CH]C1CC1)CO + hydrogen atom, [H] | 3.795 |
| C-H | O=C(CO)C[C]1CC1 + hydrogen atom, [H] | 4.616 |
| C-H | O=C(CO)CC1[CH]C1 + hydrogen atom, [H] | 4.720 |

NC(CS)CCc1ccccc1

| bond | radicals formed | bond dissociation enthalpy (eV) |
| --- | --- | --- |
| C-N | amino radical, [NH2] + SC[CH]CCc1ccccc1 | 3.739 |
| C-C | N[CH]CCc1ccccc1 + [CH2]S | 3.373 |
| C-S | [CH2]C(N)CCc1ccccc1 + sulfanyl radical, [SH] | 3.304 |
| C-C | N[CH]CS + [CH2]Cc1ccccc1 | 3.574 |
| C-C | [CH2]C(N)CS + benzyl radical, [CH2]c1ccccc1 | 3.387 |
| C-C | [CH2]CC(N)CS + phenyl radical, [c]1ccccc1 | 4.454 |
| N-H | [NH]C(CS)CCc1ccccc1 + hydrogen atom, [H] | 4.349 |
| C-H | N[C](CS)CCc1ccccc1 + hydrogen atom, [H] | 3.891 |
| C-H | NC([CH]S)CCc1ccccc1 + hydrogen atom, [H] | 4.076 |
| S-H | NC(C[S])CCc1ccccc1 + hydrogen atom, [H] | 3.766 |
| C-H | NC([CH]Cc1ccccc1)CS + hydrogen atom, [H] | 4.319 |
| C-H | NC(CS)C[CH]c1ccccc1 + hydrogen atom, [H] | 3.842 |
| C-H | NC(CS)CCc1[c]cccc1 + hydrogen atom, [H] | 4.870 |
| C-H | NC(CS)CCc1c[c]ccc1 + hydrogen atom, [H] | 4.877 |
| C-H | NC(CS)CCc1cc[c]cc1 + hydrogen atom, [H] | 4.898 |

O=P(O)(O)OCCCl

| bond | radicals formed | bond dissociation enthalpy (eV) |
| --- | --- | --- |
| O-P | O=[P](O)OCCCl + hydroxyl radical, [OH] | 5.369 |
| O-P | O=[P](O)O + [O]CCCl | 4.898 |
| C-O | [O]P(=O)(O)O + [CH2]CCl | 4.009 |
| C-C | [CH2]OP(=O)(O)O + [CH2]Cl | 3.863 |
| C-Cl | [CH2]COP(=O)(O)O + chlorine atom, [Cl] | 3.692 |
| O-H | [O]P(=O)(O)OCCCl + hydrogen atom, [H] | 4.992 |
| C-H | O=P(O)(O)O[CH]CCl + hydrogen atom, [H] | 4.204 |
| C-H | O=P(O)(O)OC[CH]Cl + hydrogen atom, [H] | 4.305 |

NS(=O)(=O)CC=O

| bond | radicals formed | bond dissociation enthalpy (eV) |
| --- | --- | --- |
| N-S | amino radical, [NH2] + O=CC[S](=O)=O | 3.433 |
| C-S | N[S](=O)=O + [CH2]C=O | 2.809 |
| C-C | [CH2]S(N)(=O)=O + formyl radical, [CH]=O | 3.595 |
| N-H | [NH]S(=O)(=O)CC=O + hydrogen atom, [H] | 4.638 |
| C-H | NS(=O)(=O)[CH]C=O + hydrogen atom, [H] | 4.197 |
| C-H | NS(=O)(=O)C[C]=O + hydrogen atom, [H] | 3.904 |

O=C(O)c1ccc(O)nc1

| bond | radicals formed | bond dissociation enthalpy (eV) |
| --- | --- | --- |
| C-O | O=[C]c1ccc(O)nc1 + hydroxyl radical, [OH] | 4.754 |
| C-C | O=[C]O + Oc1cc[c]cn1 | 4.732 |
| C-O | O=C(O)c1cc[c]nc1 + hydroxyl radical, [OH] | 5.046 |
| O-H | [O]C(=O)c1ccc(O)nc1 + hydrogen atom, [H] | 4.784 |
| C-H | O=C(O)c1[c]cc(O)nc1 + hydrogen atom, [H] | 4.948 |
| C-H | O=C(O)c1c[c]c(O)nc1 + hydrogen atom, [H] | 4.999 |
| O-H | [O]c1ccc(C(=O)O)cn1 + hydrogen atom, [H] | 4.301 |
| C-H | O=C(O)c1[c]nc(O)cc1 + hydrogen atom, [H] | 4.753 |